# Conformers, calculated (gas phase, atoms numbered as in the SMILES, hydrogens last, from a machine-learned potential, ±0.1 kcal/mol)

## c1ccc(C[SiH2]c2ccncc2)cc1

conformer,shape,relative energy (kcal/mol)
1,C3-C4-C5-Si6 -79°; C4-C5-Si6-C7 -55°; C5-Si6-C7-C8 -105°,0.00
2,C3-C4-C5-Si6 77°; C4-C5-Si6-C7 53°; C5-Si6-C7-C8 107°,0.01
3,C3-C4-C5-Si6 89°; C4-C5-Si6-C7 -180°; C5-Si6-C7-C8 89°,1.29

## c1ccc(OC[SiH2]c2ccncc2)cc1

conformer,shape,relative energy (kcal/mol)
1,C3-C4-O5-C6 179°; C4-O5-C6-Si7 -179°; O5-C6-Si7-C8 -64°; C6-Si7-C8-C9 -124°,0.00
2,C3-C4-O5-C6 3°; C4-O5-C6-Si7 177°; O5-C6-Si7-C8 65°; C6-Si7-C8-C9 163°,0.21
3,C3-C4-O5-C6 0°; C4-O5-C6-Si7 -180°; O5-C6-Si7-C8 180°; C6-Si7-C8-C9 88°,0.53
4,C3-C4-O5-C6 178°; C4-O5-C6-Si7 -178°; O5-C6-Si7-C8 175°; C6-Si7-C8-C9 108°,0.59
5,C3-C4-O5-C6 169°; C4-O5-C6-Si7 -82°; O5-C6-Si7-C8 62°; C6-Si7-C8-C9 91°,1.02

## c1ccc([SiH2]CC2CC2)cc1

conformer,shape,relative energy (kcal/mol)
1,C3-C4-Si5-C6 88°; C4-Si5-C6-C7 -63°; Si5-C6-C7-C8 84°,0.00
2,C3-C4-Si5-C6 97°; C4-Si5-C6-C7 -60°; Si5-C6-C7-C8 83°,0.01
3,C3-C4-Si5-C6 -104°; C4-Si5-C6-C7 62°; Si5-C6-C7-C8 -154°,0.03
4,C3-C4-Si5-C6 94°; C4-Si5-C6-C7 -59°; Si5-C6-C7-C8 -154°,0.09
5,C3-C4-Si5-C6 -86°; C4-Si5-C6-C7 178°; Si5-C6-C7-C8 83°,0.57

## c1coc(C[SiH2]C2CC2)c1

conformer,shape,relative energy (kcal/mol)
1,O3-C4-C5-Si6 62°; C4-C5-Si6-C7 51°; C5-Si6-C7-C8 -77°,0.00
2,O3-C4-C5-Si6 86°; C4-C5-Si6-C7 -49°; C5-Si6-C7-C8 78°,0.05
3,O3-C4-C5-Si6 81°; C4-C5-Si6-C7 -58°; C5-Si6-C7-C8 -87°,0.45
4,O3-C4-C5-Si6 103°; C4-C5-Si6-C7 -56°; C5-Si6-C7-C8 48°,0.46
5,O3-C4-C5-Si6 81°; C4-C5-Si6-C7 -179°; C5-Si6-C7-C8 -148°,0.96

## c1csc(C[SiH2]C2CCC2)c1

conformer,shape,relative energy (kcal/mol)
1,S3-C4-C5-Si6 105°; C4-C5-Si6-C7 -48°; C5-Si6-C7-C8 179°,0.00
2,S3-C4-C5-Si6 -112°; C4-C5-Si6-C7 58°; C5-Si6-C7-C8 42°,0.17
3,S3-C4-C5-Si6 95°; C4-C5-Si6-C7 -59°; C5-Si6-C7-C8 -61°,0.22
4,S3-C4-C5-Si6 -83°; C4-C5-Si6-C7 -58°; C5-Si6-C7-C8 -61°,0.41
5,S3-C4-C5-Si6 90°; C4-C5-Si6-C7 -178°; C5-Si6-C7-C8 170°,1.29

## c1csc(C[SiH2][C@@H]2CO2)c1

conformer,shape,relative energy (kcal/mol)
1,S3-C4-C5-Si6 85°; C4-C5-Si6-C7 58°; C5-Si6-C7-C8 129°,0.00
2,S3-C4-C5-Si6 -60°; C4-C5-Si6-C7 -61°; C5-Si6-C7-C8 40°,0.27
3,S3-C4-C5-Si6 -95°; C4-C5-Si6-C7 60°; C5-Si6-C7-C8 132°,0.34
4,S3-C4-C5-Si6 -93°; C4-C5-Si6-C7 58°; C5-Si6-C7-C8 -94°,0.59
5,S3-C4-C5-Si6 -89°; C4-C5-Si6-C7 179°; C5-Si6-C7-C8 133°,0.98